A distorted molecule, computed positions (Å) and forces (eV/Å, ±0.009). Atoms in the order of the SMILES, hydrogens last

**CC(=O)C[C@@H]1C=CCC[C@H]1c1ccccc1**

Energy above the relaxed shape: 2.34 eV

atom  x (Å)  y (Å)  z (Å)  Fx (eV/Å)  Fy (eV/Å)  Fz (eV/Å)
C1    -0.08  -3.23  2.63   -1.01      -1.38      0.53
C2    0.36   -2.66  1.31   -0.07      3.93       3.42
O3    0.88   -3.30  0.50   1.74       -3.14      -3.70
C4    0.30   -1.12  1.19   -4.76      -2.65      2.33
C5    0.91   -0.58  0.02   2.18       3.42       -1.49
C6    2.46   -0.56  0.22   -4.09      -4.39      0.56
C7    3.19   0.43   -0.10  5.72       2.28       -0.17
C8    2.83   1.74   -0.70  -3.80      -1.61      -1.18
C9    1.32   1.59   -1.25  3.36       -2.10      2.46
C10   0.47   0.94   -0.21  -1.65      -1.38      0.94
C11   -1.02  0.99   -0.64  0.70       0.11       2.99
C12   -1.48  0.32   -1.75  -0.40      0.75       -0.93
C13   -2.85  0.51   -2.12  3.14       -1.49      0.81
C14   -3.68  1.16   -1.26  -1.98      -1.30      -3.12
C15   -3.21  1.75   -0.18  -1.50      2.29       4.37
C16   -1.95  1.63   0.29   3.16       -0.19      -2.63
H17   0.55   -2.94  3.49   -0.24      0.29       -0.57
H18   0.00   -4.34  2.56   -0.33      0.96       0.07
H19   -1.14  -2.92  2.82   0.76       -0.31      0.13
H20   -0.87  -1.02  1.19   1.67       0.30       -0.34
H21   0.50   -0.74  2.19   0.69       0.54       -0.02
H22   0.62   -1.15  -0.87  0.23       -0.06      0.15
H23   2.79   -1.57  0.61   0.29       1.46       -0.45
H24   4.33   0.28   0.06   -1.77      0.33       -0.15
H25   3.38   1.97   -1.57  1.21       0.26       -0.73
H26   2.81   2.56   -0.05  0.41       0.84       0.99
H27   1.29   1.04   -2.13  0.23       -1.23      -1.49
H28   0.94   2.48   -1.47  -1.54      4.20       -0.89
H29   0.55   1.49   0.77   0.05       -0.61      -0.99
H30   -0.75  -0.24  -2.39  -0.88      0.51       0.47
H31   -3.17  -0.04  -2.94  -0.88      -0.48      -1.29
H32   -4.72  1.11   -1.54  -0.38      0.57       0.27
H33   -3.89  2.32   0.47   -0.04      -0.24      -0.37
H34   -1.55  2.24   1.09   -0.25      -0.44      0.03